Calculated positions (bohr) and forces (hartree/bohr, ±0.00018), distorted molecules. Atoms in the order of the SMILES, hydrogens last

# C#CCC(=N)[SiH3]

Energy above the relaxed shape: 0.0060 hartree

C1: at (-1.011, -4.521, -1.892); force (0.0000, -0.0009, 0.0001)
C2: at (-1.139, -2.256, -2.082); force (0.0000, 0.0011, -0.0003)
C3: at (-1.232, 0.502, -2.203); force (0.0007, -0.0009, 0.0002)
C4: at (-0.536, 1.718, 0.298); force (-0.0025, 0.0005, -0.0021)
N5: at (-1.859, 3.621, 0.991); force (-0.0256, -0.0334, -0.0717)
Si6: at (2.200, 0.417, 2.210); force (0.0004, 0.0002, 0.0002)
H7: at (-0.919, -6.520, -1.748); force (0.0000, 0.0000, 0.0000)
H8: at (0.111, 1.151, -3.632); force (0.0000, 0.0000, 0.0000)
H9: at (-3.102, 1.162, -2.753); force (-0.0002, 0.0001, 0.0000)
H10: at (-1.258, 4.286, 2.521); force (0.0274, 0.0332, 0.0735)
H11: at (4.374, -0.124, 0.550); force (-0.0003, 0.0001, 0.0000)
H12: at (1.460, -1.900, 3.560); force (-0.0001, 0.0000, 0.0001)
H13: at (2.859, 2.408, 4.049); force (0.0001, 0.0000, 0.0001)

# CC#CC[C@@H](O)[C@H](O)[N+](=O)[O-]

Energy above the relaxed shape: 0.1246 hartree

C1: at (0.273, 2.051, -6.750); force (-0.0491, 0.1472, -0.2199)
C2: at (0.697, 0.789, -4.871); force (0.1004, -0.2965, 0.4384)
C3: at (1.228, -0.736, -2.662); force (-0.0441, 0.1307, -0.1926)
C4: at (1.682, -2.223, -0.383); force (-0.0011, 0.0005, 0.0000)
C5: at (-0.317, -1.730, 1.628); force (-0.0014, 0.0001, 0.0012)
O6: at (0.235, -3.362, 3.673); force (0.0001, -0.0001, 0.0001)
C7: at (-0.197, 1.017, 2.533); force (-0.0002, -0.0004, 0.0005)
O8: at (1.851, 1.471, 4.044); force (0.0002, 0.0002, 0.0001)
N9: at (-2.642, 1.466, 4.003); force (0.0000, 0.0003, -0.0003)
O10: at (-2.794, 0.477, 6.092); force (-0.0003, 0.0002, -0.0002)
O11: at (-4.307, 2.663, 2.963); force (0.0003, -0.0004, 0.0005)
H12: at (-0.244, 0.847, -8.335); force (-0.0028, 0.0033, -0.0108)
H13: at (1.931, 3.144, -7.281); force (0.0009, 0.0073, -0.0089)
H14: at (-1.277, 3.357, -6.404); force (-0.0045, 0.0077, -0.0074)
H15: at (3.536, -1.792, 0.407); force (0.0009, 0.0003, 0.0003)
H16: at (1.648, -4.237, -0.812); force (0.0000, -0.0005, -0.0002)
H17: at (-2.194, -2.101, 0.846); force (0.0004, 0.0000, -0.0002)
H18: at (-1.068, -3.164, 4.932); force (0.0001, 0.0001, -0.0001)
H19: at (-0.266, 2.359, 0.985); force (0.0001, 0.0000, -0.0004)
H20: at (2.135, -0.042, 5.025); force (-0.0001, -0.0001, 0.0000)

# CC[C@@H]1O[C@@H]1c1cccs1

Energy above the relaxed shape: 0.0309 hartree

C1: at (3.253, -2.120, -2.935); force (0.0003, 0.0008, -0.0005)
C2: at (1.805, -2.958, -0.590); force (0.0005, 0.0012, 0.0005)
C3: at (2.661, -1.497, 1.679); force (-0.0270, -0.0119, 0.0383)
O4: at (1.039, -2.010, 4.145); force (0.0292, 0.0651, -0.0650)
C5: at (1.363, 0.796, 2.570); force (-0.0014, -0.0433, 0.0139)
C6: at (-0.951, 1.774, 1.349); force (0.0005, -0.0081, 0.0074)
C7: at (-3.338, 0.798, 1.464); force (-0.0018, 0.0001, -0.0014)
C8: at (-5.113, 2.238, 0.048); force (0.0003, -0.0001, -0.0001)
C9: at (-4.034, 4.273, -1.111); force (0.0001, -0.0005, 0.0003)
S10: at (-0.861, 4.455, -0.489); force (0.0008, 0.0012, 0.0004)
H11: at (5.283, -2.370, -2.683); force (-0.0001, 0.0000, -0.0001)
H12: at (2.901, -0.130, -3.336); force (0.0001, -0.0001, -0.0004)
H13: at (2.684, -3.210, -4.583); force (-0.0003, 0.0000, 0.0000)
H14: at (2.110, -4.967, -0.237); force (0.0005, 0.0011, 0.0007)
H15: at (-0.218, -2.680, -0.849); force (0.0003, -0.0002, 0.0002)
H16: at (4.664, -1.632, 2.110); force (-0.0009, 0.0005, 0.0002)
H17: at (2.491, 2.190, 3.567); force (-0.0019, -0.0060, 0.0051)
H18: at (-3.778, -0.875, 2.541); force (0.0006, 0.0000, 0.0005)
H19: at (-7.097, 1.788, -0.096); force (0.0002, 0.0001, 0.0001)
H20: at (-4.922, 5.674, -2.290); force (0.0003, -0.0001, -0.0001)

# O=CC/C(=N\O)C(=O)O

Energy above the relaxed shape: 0.0087 hartree

O1: at (0.034, 4.280, 0.831); force (0.0008, -0.0043, -0.0039)
C2: at (1.963, 3.220, 0.260); force (0.0092, -0.0080, 0.0085)
C3: at (2.269, 0.353, -0.167); force (-0.0736, 0.0395, -0.0739)
C4: at (-0.312, -0.886, 0.035); force (0.0151, -0.0030, 0.0091)
N5: at (-2.096, -0.938, -1.592); force (0.0057, 0.0041, 0.0009)
O6: at (-1.484, 0.350, -3.779); force (0.0002, -0.0003, -0.0008)
C7: at (-0.870, -2.222, 2.470); force (-0.0033, -0.0011, -0.0004)
O8: at (0.675, -2.371, 4.124); force (0.0000, 0.0001, 0.0001)
O9: at (-3.174, -3.231, 2.666); force (-0.0004, -0.0003, 0.0004)
H10: at (3.758, 4.264, 0.094); force (-0.0007, 0.0019, -0.0020)
H11: at (2.872, 0.187, -2.193); force (0.0009, -0.0008, 0.0181)
H12: at (3.532, -0.388, 1.036); force (0.0458, -0.0278, 0.0437)
H13: at (-2.979, 0.175, -4.795); force (0.0001, 0.0001, -0.0002)
H14: at (-4.075, -2.859, 1.116); force (0.0003, -0.0001, 0.0004)

# N#C[C@@H]1O[C@@H]1CO

Energy above the relaxed shape: 0.0334 hartree

N1: at (-3.046, 2.851, 3.923); force (0.0209, -0.0289, -0.0072)
C2: at (-1.875, 1.078, 3.282); force (-0.0164, 0.0192, -0.0049)
C3: at (-0.632, -1.174, 2.252); force (-0.0171, -0.0554, 0.0236)
O4: at (1.979, -0.960, 1.657); force (0.0060, -0.0078, 0.0215)
C5: at (0.336, -1.386, -0.407); force (-0.0099, -0.0080, 0.0572)
C6: at (0.114, 0.739, -1.984); force (-0.0400, 0.0455, -0.0875)
O7: at (2.140, 0.819, -3.766); force (0.0531, 0.0169, 0.0430)
H8: at (-1.388, -3.141, 3.323); force (0.0273, 0.0570, -0.0304)
H9: at (0.526, -3.196, -1.261); force (-0.0026, -0.0123, -0.0047)
H10: at (-1.608, 0.484, -3.256); force (0.0175, 0.0005, 0.0157)
H11: at (-0.204, 2.630, -1.177); force (0.0058, -0.0122, 0.0115)
H12: at (3.709, 1.279, -2.665); force (-0.0446, -0.0144, -0.0379)

# O=C(Cc1ccc([N+](=O)[O-])cc1)C(=O)C[N+](=O)[O-]

Energy above the relaxed shape: 0.3912 hartree

O1: at (-5.028, 1.655, 0.955); force (-0.1995, -0.0824, 0.1111)
C2: at (-3.442, 2.624, 0.032); force (0.2076, 0.0067, -0.1291)
C3: at (-1.069, 3.413, 1.247); force (0.0239, 0.0336, 0.1317)
C4: at (1.277, 1.542, 1.851); force (-0.1014, -0.0174, -0.0294)
C5: at (3.289, 1.500, 0.126); force (-0.0950, 0.1106, -0.0219)
C6: at (4.626, -0.613, 0.158); force (0.0403, 0.0865, -0.0498)
C7: at (4.331, -2.177, 2.003); force (0.0248, -0.1213, 0.0452)
N8: at (6.378, -4.191, 1.963); force (-0.0502, -0.0321, 0.0187)
O9: at (5.848, -6.105, 3.255); force (0.0229, 0.0225, -0.0124)
O10: at (8.060, -3.975, 0.462); force (0.0221, -0.0024, -0.0005)
C11: at (2.248, -2.754, 3.431); force (-0.0196, 0.2447, -0.1121)
C12: at (0.384, -0.664, 3.228); force (0.0878, 0.0023, 0.0038)
C13: at (-2.994, 1.817, -2.951); force (0.0418, 0.1632, 0.0267)
O14: at (-1.439, 3.274, -4.104); force (-0.0464, -0.0687, 0.0221)
C15: at (-5.109, 0.530, -4.154); force (0.0526, -0.0616, 0.1751)
N16: at (-4.393, -2.208, -2.909); force (-0.1565, -0.0490, 0.0273)
O17: at (-6.825, -3.551, -2.662); force (0.1034, 0.0479, -0.0169)
O18: at (-2.573, -2.807, -1.699); force (0.0025, 0.0143, -0.0211)
H19: at (-0.211, 5.020, 0.516); force (0.0084, 0.0324, -0.0197)
H20: at (-1.794, 4.170, 3.652); force (0.0183, -0.0204, -0.0735)
H21: at (3.244, 3.598, -1.464); force (0.0130, -0.0778, 0.0500)
H22: at (6.210, -0.051, -0.822); force (0.0496, -0.0312, -0.0251)
H23: at (1.972, -4.199, 4.279); force (-0.0284, -0.1793, 0.1106)
H24: at (-1.040, -0.307, 4.623); force (-0.0153, -0.0105, -0.0034)
H25: at (-4.285, 0.367, -5.620); force (0.0706, -0.0272, -0.2214)
H26: at (-6.874, 1.076, -3.905); force (-0.0774, 0.0166, 0.0138)

# C=C[C@@H](NC(F)(F)F)C(=O)O

Energy above the relaxed shape: 0.0243 hartree

C1: at (-2.142, -2.167, -3.453); force (-0.1850, 0.0124, 0.1068)
C2: at (-2.622, -1.249, -1.017); force (0.0336, -0.0165, -0.0545)
C3: at (-0.471, -0.216, 0.546); force (-0.0014, 0.0018, 0.0039)
N4: at (1.905, -0.188, -0.822); force (-0.0001, 0.0000, 0.0000)
C5: at (4.036, -0.695, 0.655); force (0.0002, 0.0003, 0.0000)
F6: at (6.117, -0.303, -0.695); force (-0.0002, 0.0000, 0.0001)
F7: at (4.235, 0.740, 2.761); force (0.0000, -0.0002, -0.0002)
F8: at (4.025, -3.085, 1.459); force (-0.0001, 0.0000, 0.0001)
C9: at (-1.161, 2.442, 1.402); force (0.0017, 0.0001, 0.0000)
O10: at (-0.231, 4.339, 0.572); force (-0.0005, -0.0001, 0.0000)
O11: at (-2.996, 2.412, 3.149); force (-0.0008, 0.0003, 0.0004)
H12: at (-3.980, -2.871, -4.362); force (0.0376, 0.0088, 0.0054)
H13: at (-0.537, -2.228, -4.255); force (0.1154, -0.0039, -0.0563)
H14: at (-4.454, -1.201, -0.107); force (-0.0008, -0.0027, -0.0066)
H15: at (-0.273, -1.380, 2.235); force (0.0004, 0.0000, 0.0008)
H16: at (2.142, 1.485, -1.724); force (-0.0001, 0.0000, 0.0002)
H17: at (-3.381, 4.153, 3.546); force (0.0000, -0.0003, -0.0001)

# COC/C=N/CC1CCC1

Energy above the relaxed shape: 0.0116 hartree

C1: at (-0.724, -0.753, -5.916); force (-0.0001, 0.0008, 0.0005)
O2: at (-3.121, -1.856, -5.516); force (0.0000, -0.0002, -0.0002)
C3: at (-4.296, -0.920, -3.312); force (-0.0006, 0.0000, 0.0004)
C4: at (-3.000, -1.822, -0.955); force (0.0002, 0.0000, 0.0000)
N5: at (-2.371, -0.303, 0.786); force (0.0001, -0.0002, 0.0005)
C6: at (-1.161, -1.364, 3.012); force (-0.0014, 0.0005, 0.0003)
C7: at (1.359, -0.099, 3.526); force (-0.0178, 0.0073, 0.0072)
C8: at (3.221, 0.183, 1.412); force (0.0739, -0.0764, -0.0035)
C9: at (4.107, 2.675, 2.408); force (-0.0051, 0.0214, 0.0019)
C10: at (1.503, 2.809, 3.720); force (-0.0051, 0.0106, 0.0125)
H11: at (-0.871, 1.307, -6.033); force (0.0000, -0.0005, 0.0000)
H12: at (0.600, -1.230, -4.404); force (0.0001, -0.0001, -0.0001)
H13: at (-0.011, -1.489, -7.692); force (0.0001, -0.0002, -0.0004)
H14: at (-6.226, -1.642, -3.354); force (0.0003, 0.0002, 0.0000)
H15: at (-4.349, 1.147, -3.298); force (0.0001, -0.0001, -0.0001)
H16: at (-2.630, -3.859, -0.835); force (-0.0001, 0.0001, -0.0001)
H17: at (-2.415, -1.022, 4.615); force (-0.0003, -0.0004, 0.0002)
H18: at (-0.901, -3.415, 2.831); force (0.0001, 0.0000, -0.0001)
H19: at (2.189, -0.956, 5.209); force (0.0024, -0.0003, -0.0026)
H20: at (4.805, -1.430, 1.339); force (-0.0316, 0.0315, -0.0002)
H21: at (2.454, 0.184, -0.436); force (-0.0138, 0.0075, -0.0159)
H22: at (5.635, 2.549, 3.779); force (-0.0004, -0.0034, -0.0013)
H23: at (4.560, 4.129, 1.028); force (-0.0001, 0.0013, 0.0011)
H24: at (1.402, 3.650, 5.595); force (-0.0007, 0.0009, 0.0002)
H25: at (0.094, 3.675, 2.499); force (-0.0001, -0.0001, -0.0003)